**Computed bond dissociation enthalpies (gas phase, 298.15 K, some bonds left out, ±0.4 kcal/mol)**

**CS(=O)C(O)Cl**

| bond | radicals formed | bond dissociation enthalpy (kcal/mol) |
| --- | --- | --- |
| C-S | methyl radical, [CH3] + O=[S]C(O)Cl | 57.1 |
| C-S | C[S]=O + O[CH]Cl | 51.1 |
| C-O | CS(=O)[CH]Cl + hydroxyl radical, [OH] | 97.8 |
| C-Cl | CS(=O)[CH]O + chlorine atom, [Cl] | 79.2 |
| C-H | [CH2]S(=O)C(O)Cl + hydrogen atom, [H] | 102.3 |
| C-H | CS(=O)[C](O)Cl + hydrogen atom, [H] | 93.8 |

**CSC(O)Cl**

| bond | radicals formed | bond dissociation enthalpy (kcal/mol) |
| --- | --- | --- |
| C-S | methyl radical, [CH3] + OC([S])Cl | 75.1 |
| C-S | C[S] + O[CH]Cl | 69.2 |
| C-O | CS[CH]Cl + hydroxyl radical, [OH] | 90.0 |
| C-Cl | CS[CH]O + chlorine atom, [Cl] | 78.5 |
| C-H | [CH2]SC(O)Cl + hydrogen atom, [H] | 95.2 |
| C-H | CS[C](O)Cl + hydrogen atom, [H] | 93.3 |
| O-H | CSC([O])Cl + hydrogen atom, [H] | 101.4 |

**C[Si](C)(C)C(O)Cl**

| bond | radicals formed | bond dissociation enthalpy (kcal/mol) |
| --- | --- | --- |
| C-Si | methyl radical, [CH3] + C[Si](C)C(O)Cl | 93.1 |
| C-Si | C[Si](C)C + O[CH]Cl | 84.6 |
| C-O | C[Si](C)(C)[CH]Cl + hydroxyl radical, [OH] | 89.3 |
| C-Cl | C[Si](C)(C)[CH]O + chlorine atom, [Cl] | 79.5 |
| C-H | [CH2][Si](C)(C)C(O)Cl + hydrogen atom, [H] | 101.3 |
| C-H | C[Si](C)(C)[C](O)Cl + hydrogen atom, [H] | 89.6 |
| O-H | C[Si](C)(C)C([O])Cl + hydrogen atom, [H] | 92.0 |